Computed conformers (isolated molecules, atoms numbered as in the SMILES, hydrogens last, machine-learned potential, ±0.4 kJ/mol)

**CS(=O)(=O)CNc1c(Cl)ccc(/C=N/O)c1B(O)O**

conformer: shape | relative energy (kJ/mol)
1: C1-S2-C5-N6 177°; S2-C5-N6-C7 78°; C5-N6-C7-C8 70°; C11-C12-C13-N14 -6°; C13-N14-O15-H29 -180°; hydrogen bond N6-H···O18 2.19 Å | 0.0
2: C1-S2-C5-N6 -177°; S2-C5-N6-C7 -83°; C5-N6-C7-C8 116°; C11-C12-C13-N14 -3°; C13-N14-O15-H29 179° | 1.8
3: C1-S2-C5-N6 71°; S2-C5-N6-C7 -91°; C5-N6-C7-C8 121°; C11-C12-C13-N14 2°; C13-N14-O15-H29 0° | 9.3
4: C1-S2-C5-N6 -66°; S2-C5-N6-C7 172°; C5-N6-C7-C8 -73°; C11-C12-C13-N14 -6°; C13-N14-O15-H29 -180° | 10.5
5: C1-S2-C5-N6 -75°; S2-C5-N6-C7 81°; C5-N6-C7-C8 65°; C11-C12-C13-N14 160°; C13-N14-O15-H29 -2°; hydrogen bond N6-H···O18 2.16 Å | 19.7

**CS(=O)(=O)CNc1c(O)nc(S(N)(=O)=O)nc1Cl**

1: C1-S2-C5-N6 -73°; S2-C5-N6-C7 79°; C5-N6-C7-C8 44°; C7-C8-O9-H25 178°; N10-C11-S12-N13 168° | 0.0
2: C1-S2-C5-N6 -74°; S2-C5-N6-C7 76°; C5-N6-C7-C8 43°; C7-C8-O9-H25 178°; N10-C11-S12-N13 178° | 0.1
3: C1-S2-C5-N6 62°; S2-C5-N6-C7 60°; C5-N6-C7-C8 46°; C7-C8-O9-H25 -178°; N10-C11-S12-N13 128° | 10.0
4: C1-S2-C5-N6 176°; S2-C5-N6-C7 71°; C5-N6-C7-C8 48°; C7-C8-O9-H25 180°; N10-C11-S12-N13 -135° | 10.4
5: C1-S2-C5-N6 -80°; S2-C5-N6-C7 69°; C5-N6-C7-C8 -133°; C7-C8-O9-H25 179°; N10-C11-S12-N13 136° | 13.1

**CS(=O)(=O)CNc1cccc(C#Cc2nnns2)c1Cl**

1: C1-S2-C5-N6 -66°; S2-C5-N6-C7 88°; C5-N6-C7-C8 34° | 0.0
2: C1-S2-C5-N6 55°; S2-C5-N6-C7 98°; C5-N6-C7-C8 -27° | 0.3
3: C1-S2-C5-N6 56°; S2-C5-N6-C7 97°; C5-N6-C7-C8 -25° | 1.4
4: C1-S2-C5-N6 69°; S2-C5-N6-C7 -178°; C5-N6-C7-C8 16° | 1.9
5: C1-S2-C5-N6 -64°; S2-C5-N6-C7 88°; C5-N6-C7-C8 26° | 2.5

**CS(=O)(=O)COB(O)CC(=O)Nc1c[nH]c(N)c1**

1: C1-S2-C5-O6 -62°; S2-C5-O6-B7 -106°; C5-O6-B7-O8 -10°; O6-B7-O8-H24 -180°; O6-B7-C9-C10 -160°; hydrogen bond O8-H···O11 1.83 Å | 0.0
2: C1-S2-C5-O6 65°; S2-C5-O6-B7 91°; C5-O6-B7-O8 24°; O6-B7-O8-H24 -178°; O6-B7-C9-C10 26°; hydrogen bond N12-H···O4 2.17 Å | 2.6
3: C1-S2-C5-O6 67°; S2-C5-O6-B7 89°; C5-O6-B7-O8 18°; O6-B7-O8-H24 -178°; O6-B7-C9-C10 -169° | 13.0
4: C1-S2-C5-O6 -55°; S2-C5-O6-B7 -85°; C5-O6-B7-O8 24°; O6-B7-O8-H24 16°; O6-B7-C9-C10 63°; hydrogen bond O8-H···O3 1.88 Å; hydrogen bond N12-H···O6 2.28 Å | 19.1

**CS(=O)(=O)COC(=O)[C@@H]1CCC[C@@H](F)C1**

1: C1-S2-C5-O6 -106°; S2-C5-O6-C7 75°; C5-O6-C7-O8 6°; O6-C7-C9-C10 -165°; C7 on C9 equatorial; F14 on C13 axial | 0.0
2: C1-S2-C5-O6 106°; S2-C5-O6-C7 -76°; C5-O6-C7-O8 -5°; O6-C7-C9-C10 -68°; C7 on C9 axial; F14 on C13 equatorial | 2.1
3: C1-S2-C5-O6 -108°; S2-C5-O6-C7 75°; C5-O6-C7-O8 4°; O6-C7-C9-C10 149°; C7 on C9 axial; F14 on C13 equatorial | 2.9
4: C1-S2-C5-O6 -69°; S2-C5-O6-C7 97°; C5-O6-C7-O8 1°; O6-C7-C9-C10 85°; C7 on C9 equatorial; F14 on C13 axial | 3.8
5: C1-S2-C5-O6 60°; S2-C5-O6-C7 176°; C5-O6-C7-O8 1°; O6-C7-C9-C10 110°; C7 on C9 equatorial; F14 on C13 axial | 10.4

**CS(=O)(=O)COC(=O)[C@@H]1CCC[C@H](F)C1**

1: C1-S2-C5-O6 -79°; S2-C5-O6-C7 90°; C5-O6-C7-O8 0°; O6-C7-C9-C10 64°; C7 on C9 equatorial; F14 on C13 equatorial | 0.0
2: C1-S2-C5-O6 107°; S2-C5-O6-C7 -75°; C5-O6-C7-O8 -5°; O6-C7-C9-C10 68°; C7 on C9 equatorial; F14 on C13 equatorial | 0.8
3: C1-S2-C5-O6 -60°; S2-C5-O6-C7 -165°; C5-O6-C7-O8 -4°; O6-C7-C9-C10 -79°; C7 on C9 equatorial; F14 on C13 equatorial | 2.7
4: C1-S2-C5-O6 -59°; S2-C5-O6-C7 -178°; C5-O6-C7-O8 0°; O6-C7-C9-C10 -169°; C7 on C9 equatorial; F14 on C13 equatorial | 3.4
5: C1-S2-C5-O6 60°; S2-C5-O6-C7 161°; C5-O6-C7-O8 4°; O6-C7-C9-C10 73°; C7 on C9 equatorial; F14 on C13 equatorial | 4.4